Reaction energies, computed (isolated molecules, 298.15 K, ±3 kJ/mol)

| reaction | type | ΔH (kJ/mol) | ΔG (kJ/mol) |
| --- | --- | --- | --- |
| CCOc1cnc(S)o1 + O[N+](=O)[O-] ⇌ CCOc1oc(S)nc1[N+](=O)[O-] + O | nitration of the aromatic ring with nitric acid | -101.5 | -95.4 |
| CCOc1cnc[nH]1 + O[N+](=O)[O-] ⇌ CCOc1[nH]cnc1[N+](=O)[O-] + O | nitration of the aromatic ring with nitric acid | -111.7 | -105.4 |
| CCOc1cncc(C(c2ccc3cnccc3c2)S(N)(=O)=O)c1 + O[N+](=O)[O-] ⇌ CCOc1cncc(C(c2cc3ccncc3cc2[N+](=O)[O-])S(N)(=O)=O)c1 + O | nitration of the aromatic ring with nitric acid | -106.6 | -97.5 |
| CCOc1cncc(C)c1 + O[N+](=O)[O-] ⇌ CCOc1cnc([N+](=O)[O-])c(C)c1 + O | nitration of the aromatic ring with nitric acid | -119.6 | -111.3 |